# Computed enthalpies of isomers of C17H21NO4S2 (isolated molecules, 298.15 K, ±1 kcal/mol)

isomer: relative enthalpy (kcal/mol)
CS(=O)(=O)[C@H]1CC[C@@](COc2ccsc2)(COc2ccccn2)C1: 0.0
O=[N+]([O-])[C@H]1CCc2c(S(=O)(=O)C3CCC3)cc3c(c2C1)CSCC3: 51.6